## Computed bond dissociation enthalpies (isolated molecules, 298.15 K, ±0.02 eV)

### CC1C=CCCC1C

bond: radicals formed; bond dissociation enthalpy (eV)
- C-H: CC1[C]=CCCC1C + hydrogen atom, [H]; 4.741
- C-H: CC1C=[C]CCC1C + hydrogen atom, [H]; 4.738
- C-H: [CH2]C1C=CCCC1C + hydrogen atom, [H]; 4.417
- C-H: [CH2]C1CCC=CC1C + hydrogen atom, [H]; 4.396
- C-H: CC1[CH]CC=CC1C + hydrogen atom, [H]; 4.313
- C-H: C[C]1CCC=CC1C + hydrogen atom, [H]; 4.217
- C-C: CC1[CH]CCC=C1 + methyl radical, [CH3]; 3.852
- C-H: CC1C=C[CH]CC1C + hydrogen atom, [H]; 3.639
- C-H: C[C]1C=CCCC1C + hydrogen atom, [H]; 3.574
- C-C: methyl radical, [CH3] + CC1[CH]C=CCC1; 3.186

### CC(=O)n1cnnn1

- C-H: CC(=O)n1[c]nnn1 + hydrogen atom, [H]; 5.294
- C-N: acetyl radical, C[C]=O + C1=NN=N[N]1; 4.253
- C-H: [CH2]C(=O)n1cnnn1 + hydrogen atom, [H]; 4.227
- C-C: methyl radical, [CH3] + O=[C]n1cnnn1; 4.165

### O=C1CC(Cc2ccccc2)CN1S

- C-H: O=C1CC(Cc2cc[c]cc2)CN1S + hydrogen atom, [H]; 4.902
- C-H: O=C1CC(Cc2c[c]ccc2)CN1S + hydrogen atom, [H]; 4.885
- C-H: O=C1CC(Cc2[c]cccc2)CN1S + hydrogen atom, [H]; 4.876
- C-C: [CH2]C1CC(=O)N(S)C1 + phenyl radical, [c]1ccccc1; 4.484
- C-H: O=C1C[C](Cc2ccccc2)CN1S + hydrogen atom, [H]; 4.207
- C-H: O=C1[CH]C(Cc2ccccc2)CN1S + hydrogen atom, [H]; 4.137
- C-H: O=C1CC(Cc2ccccc2)[CH]N1S + hydrogen atom, [H]; 4.085
- C-H: O=C1CC([CH]c2ccccc2)CN1S + hydrogen atom, [H]; 3.845
- C-C: O=C1C[CH]CN1S + benzyl radical, [CH2]c1ccccc1; 3.323
- S-H: O=C1CC(Cc2ccccc2)CN1[S] + hydrogen atom, [H]; 3.233
- N-S: O=C1CC(Cc2ccccc2)C[N]1 + sulfanyl radical, [SH]; 3.091

### NC1CCC(NO)C1

- N-H: [NH]C1CCC(NO)C1 + hydrogen atom, [H]; 4.358
- C-H: NC1[CH]C(NO)CC1 + hydrogen atom, [H]; 4.296
- C-H: NC1C[CH]C(NO)C1 + hydrogen atom, [H]; 4.256
- C-H: NC1[CH]CC(NO)C1 + hydrogen atom, [H]; 4.253
- C-H: NC1CC[C](NO)C1 + hydrogen atom, [H]; 4.048
- C-H: N[C]1CCC(NO)C1 + hydrogen atom, [H]; 3.923
- C-N: amino radical, [NH2] + ONC1C[CH]CC1; 3.647
- N-H: NC1CCC([N]O)C1 + hydrogen atom, [H]; 3.510
- O-H: NC1CCC(N[O])C1 + hydrogen atom, [H]; 3.244
- C-N: NC1C[CH]CC1 + [NH]O; 2.981
- N-O: [NH]C1CCC(N)C1 + hydroxyl radical, [OH]; 2.754

### O=NOCCCCl

- C-H: O=NOC[CH]CCl + hydrogen atom, [H]; 4.318
- C-H: O=NOCC[CH]Cl + hydrogen atom, [H]; 4.239
- C-H: O=NO[CH]CCCl + hydrogen atom, [H]; 4.205
- C-C: [CH2]CON=O + [CH2]Cl; 3.890
- C-C: [CH2]ON=O + [CH2]CCl; 3.809
- C-Cl: [CH2]CCON=O + chlorine atom, [Cl]; 3.694
- C-O: [O]N=O + [CH2]CCCl; 2.625
- N-O: [N]=O + [O]CCCCl; 1.790

### CC(=O)c1ccc(C2CC2)nc1

- C-H: CC(=O)c1[c]cc(C2CC2)nc1 + hydrogen atom, [H]; 4.924
- C-H: CC(=O)c1c[c]c(C2CC2)nc1 + hydrogen atom, [H]; 4.901
- C-C: CC(=O)c1cc[c]nc1 + [CH]1CC1; 4.848
- C-H: CC(=O)c1ccc(C2[CH]C2)nc1 + hydrogen atom, [H]; 4.727
- C-H: CC(=O)c1[c]nc(C2CC2)cc1 + hydrogen atom, [H]; 4.589
- C-H: CC(=O)c1ccc([C]2CC2)nc1 + hydrogen atom, [H]; 4.363
- C-C: acetyl radical, C[C]=O + [c]1ccc(C2CC2)nc1; 4.300
- C-H: [CH2]C(=O)c1ccc(C2CC2)nc1 + hydrogen atom, [H]; 4.265
- C-C: methyl radical, [CH3] + O=[C]c1ccc(C2CC2)nc1; 3.700

### CS(=O)(=O)C1(C(O)c2ccncc2)CN(B(O)O)Cc2c[nH]nc21

- B-O: CS(=O)(=O)C1(C(O)c2ccncc2)CN([B]O)Cc2c[nH]nc21 + hydroxyl radical, [OH]; 6.360
- B-N: CS(=O)(=O)C1(C(O)c2ccncc2)C[N]Cc2c[nH]nc21 + O[B]O; 5.225
- C-H: CS(=O)(=O)C1(C(O)c2ccncc2)CN(B(O)O)Cc2[c][nH]nc21 + hydrogen atom, [H]; 5.191
- O-H: CS(=O)(=O)C1(C(O)c2ccncc2)CN(B([O])O)Cc2c[nH]nc21 + hydrogen atom, [H]; 5.006
- C-H: CS(=O)(=O)C1(C(O)c2[c]cncc2)CN(B(O)O)Cc2c[nH]nc21 + hydrogen atom, [H]; 4.950
- C-H: CS(=O)(=O)C1(C(O)c2c[c]ncc2)CN(B(O)O)Cc2c[nH]nc21 + hydrogen atom, [H]; 4.664
- N-H: CS(=O)(=O)C1(C(O)c2ccncc2)CN(B(O)O)CC2=C[N]N=C21 + hydrogen atom, [H]; 4.622
- O-H: CS(=O)(=O)C1(C([O])c2ccncc2)CN(B(O)O)Cc2c[nH]nc21 + hydrogen atom, [H]; 4.607
- C-H: [CH2]S(=O)(=O)C1(C(O)c2ccncc2)CN(B(O)O)Cc2c[nH]nc21 + hydrogen atom, [H]; 4.513
- C-C: CS(=O)(=O)C1([CH]O)CN(B(O)O)Cc2c[nH]nc21 + [c]1ccncc1; 4.182
- C-H: CS(=O)(=O)C1(C(O)c2ccncc2)[CH]N(B(O)O)Cc2c[nH]nc21 + hydrogen atom, [H]; 4.042
- C-H: CS(=O)(=O)C1([C](O)c2ccncc2)CN(B(O)O)Cc2c[nH]nc21 + hydrogen atom, [H]; 3.861
- C-O: CS(=O)(=O)C1([CH]c2ccncc2)CN(B(O)O)Cc2c[nH]nc21 + hydroxyl radical, [OH]; 3.667
- C-H: CS(=O)(=O)C1(C(O)c2ccncc2)CN(B(O)O)[CH]c2c[nH]nc21 + hydrogen atom, [H]; 3.661
- C-S: methyl radical, [CH3] + O=[S](=O)C1(C(O)c2ccncc2)CN(B(O)O)Cc2c[nH]nc21; 3.074
- C-C: CS(=O)(=O)[C]1CN(B(O)O)Cc2c[nH]nc21 + O[CH]c1ccncc1; 2.891
- C-S: C[S](=O)=O + OB(O)N1C[C](C(O)c2ccncc2)c2n[nH]cc2C1; 2.725

### N#Cc1ccc(CC(F)F)cc1

- C-C: [C]#N + FC(F)Cc1cc[c]cc1; 5.793
- C-F: N#Cc1ccc(C[CH]F)cc1 + fluorine atom, [F]; 5.257
- C-H: N#Cc1[c]cc(CC(F)F)cc1 + hydrogen atom, [H]; 4.972
- C-H: N#Cc1c[c]c(CC(F)F)cc1 + hydrogen atom, [H]; 4.914
- C-C: N#Cc1cc[c]cc1 + [CH2]C(F)F; 4.555
- C-H: N#Cc1ccc(C[C](F)F)cc1 + hydrogen atom, [H]; 4.404
- C-H: N#Cc1ccc([CH]C(F)F)cc1 + hydrogen atom, [H]; 3.940
- C-C: [CH2]c1ccc(C#N)cc1 + F[CH]F; 3.566